Tautomers (calculated, isolated molecules, 298.15 K, ±0.7 kcal/mol)

tautomer A: tautomer B; ΔH (A to B) (kcal/mol); ΔG (A to B) (kcal/mol)
- COc1cccc(NC(O)=CO)c1: COc1cccc(NC(=O)CO)c1; -23.6; -23.7
- COc1cccc(NC(O)C=O)c1: COc1cccc(NC(=O)CO)c1; -17.2; -17.4
- COc1cccc(N=C(O)CO)c1: COc1cccc(NC(=O)CO)c1; -11.2; -11.5
- C=C(O)OCC(O)=Nc1cccc(OC)c1: COc1cccc(NC(=O)COC(C)=O)c1; -37.8; -38.7
- COc1cccc(N=C(O)COC(C)=O)c1: COc1cccc(NC(=O)COC(C)=O)c1; -12.2; -12.2
- COc1cccc(NC(O)=COC(C)=O)c1: COc1cccc(NC(=O)COC(C)=O)c1; -25.0; -24.5
- C=C(O)OC=C(O)Nc1cccc(OC)c1: COc1cccc(NC(=O)COC(C)=O)c1; -51.1; -51.2
- COc1cccc(NC(=O)C=[N+]([O-])O)c1: COc1cccc(NC(=O)C[N+](=O)[O-])c1; -7.6; -7.9
- COc1cccc(N=C(O)C=[N+]([O-])O)c1: COc1cccc(NC(=O)C[N+](=O)[O-])c1; -18.0; -18.9
- COc1cccc(NC(O)=C=[N+]([O-])O)c1: COc1cccc(NC(=O)C[N+](=O)[O-])c1; -55.1; -54.8
- COc1cccc(NC(O)=C[N+](=O)[O-])c1: COc1cccc(NC(=O)C[N+](=O)[O-])c1; -9.3; -10.0
- CS(=O)(=O)CC(O)=Nc1cccc(C#N)c1: CS(=O)(=O)CC(=O)Nc1cccc(C#N)c1; -12.4; -12.5
- CS(=O)(=O)C=C(O)Nc1cccc(C#N)c1: CS(=O)(=O)CC(=O)Nc1cccc(C#N)c1; -15.0; -15.4
- CS(=O)(=O)C=C(O)Nc1cccc(C(=O)O)c1: CS(=O)(=O)CC(=O)Nc1cccc(C(=O)O)c1; -14.4; -14.8
- CS(=O)(=O)CC(O)=Nc1cccc(C(=O)O)c1: CS(=O)(=O)CC(=O)Nc1cccc(C(=O)O)c1; -12.9; -13.1
- CS(=O)(=O)CC(O)=Nc1cccc(Cl)c1: CS(=O)(=O)CC(=O)Nc1cccc(Cl)c1; -12.8; -12.9
- CS(=O)(=O)C=C(O)Nc1cccc(Cl)c1: CS(=O)(=O)CC(=O)Nc1cccc(Cl)c1; -14.7; -15.1